One bond to hydrogen stretched or pressed, computed positions (bohr) and forces (hartree/bohr, ±0.00018). Atoms in the order of the SMILES, hydrogens last

molecule                bond    relaxed length (bohr)  length (bohr)  force on H, away from its neighbour (hartree/bohr)  energy above the relaxed shape (hartree)
CC#Cc1ccc([C@H]2CO2)s1  C1–H13  2.057                  2.467          -0.0763                                             0.0192

CC#Cc1ccc([C@H]2CO2)s1:

19
positions, forces
C 3.998 -6.378 5.310 0.0502 0.0240 0.0327
C 2.834 -4.343 3.864 0.0037 -0.0013 0.0032
C 1.857 -2.653 2.675 -0.0003 0.0006 -0.0004
C 0.720 -0.686 1.262 0.0003 -0.0008 0.0006
C -0.773 1.256 2.114 -0.0003 0.0004 -0.0008
C -1.579 2.892 0.151 0.0007 -0.0008 0.0000
C -0.691 2.174 -2.169 -0.0003 0.0003 0.0002
C -1.181 3.405 -4.626 -0.0004 0.0003 0.0001
C -3.764 3.675 -5.601 0.0007 0.0000 0.0003
O -2.466 5.768 -4.491 0.0001 -0.0001 0.0000
S 1.139 -0.498 -1.970 0.0002 -0.0001 -0.0003
H 2.650 -7.188 6.636 0.0030 0.0016 0.0022
H 5.941 -5.556 6.589 -0.0601 -0.0256 -0.0395
H 4.644 -7.873 4.056 0.0033 0.0012 0.0015
H -1.247 1.485 4.081 -0.0001 0.0001 0.0006
H -2.735 4.550 0.412 -0.0002 0.0003 0.0000
H 0.350 3.354 -5.985 0.0002 -0.0001 -0.0001
H -4.072 3.824 -7.617 -0.0002 0.0000 -0.0002
H -5.300 2.925 -4.480 -0.0003 0.0000 0.0001